Calculated conformers (gas phase, atoms numbered as in the SMILES, hydrogens last, from a machine-learned potential, ±0.4 kJ/mol):

**O=C(Oc1cccnn1)[C@H]1C[C@@H]2CCNC[C@H]21**

conformer	shape	energy above the lowest (kJ/mol)
1	O1-C2-O3-C4 -1°; C2-O3-C4-C5 -52°; O1-C2-C10-C11 3°; C11 on C12 equatorial; C10 on C17 equatorial	0.0
2	O1-C2-O3-C4 2°; C2-O3-C4-C5 -58°; O1-C2-C10-C11 -164°; C11 on C12 equatorial; C10 on C17 equatorial	6.1
3	O1-C2-O3-C4 -1°; C2-O3-C4-C5 56°; O1-C2-C10-C11 -129°; C11 on C12 equatorial; C10 on C17 equatorial	6.9
4	O1-C2-O3-C4 -154°; C2-O3-C4-C5 -149°; O1-C2-C10-C11 -26°; C11 on C12 equatorial; C10 on C17 equatorial	11.0
5	O1-C2-O3-C4 149°; C2-O3-C4-C5 151°; O1-C2-C10-C11 -67°; C11 on C12 equatorial; C10 on C17 equatorial	15.1

**O=C(Oc1cccnn1)[C@H]1C[C@@H]2CCNC[C@@H]21**

conformer	shape	energy above the lowest (kJ/mol)
1	O1-C2-O3-C4 -4°; C2-O3-C4-C5 58°; O1-C2-C10-C11 -9°	0.0
2	O1-C2-O3-C4 1°; C2-O3-C4-C5 -54°; O1-C2-C10-C11 -4°	1.8
3	O1-C2-O3-C4 3°; C2-O3-C4-C5 -61°; O1-C2-C10-C11 -100°	2.6
4	O1-C2-O3-C4 0°; C2-O3-C4-C5 54°; O1-C2-C10-C11 142°	5.9
5	O1-C2-O3-C4 148°; C2-O3-C4-C5 153°; O1-C2-C10-C11 -66°	10.9